# Tautomeric equilibria (calculated, isolated molecules, 298.15 K, from a machine-learned potential, ±3 kJ/mol)

tautomer A: tautomer B; ΔH (A to B) (kJ/mol); ΔG (A to B) (kJ/mol)
CC(=O)c1cc2ccc(CO)cc2o1: C=C(O)c1cc2ccc(CO)cc2o1; 45.8; 48.0